# Geometry, computed (gas phase, Å, at the energy minimum)

22
C8H12O2
C 1.9980 -1.5322 0.2694
H 1.1138 -0.7733 -1.5075
H 3.0097 -1.6922 -0.0868
H -2.5038 1.8838 -1.8185
C 0.9275 -1.5719 -0.7872
O -2.1330 1.0168 -2.0384
H -0.7963 -2.3807 0.2983
H 0.8052 -1.1596 1.9695
C -1.1153 0.7985 -1.0982
H -0.1389 0.7945 -1.5953
H -2.3342 -0.6086 0.0350
C -0.4688 -1.5059 -0.2528
H 1.0426 -2.5042 -1.3478
O -1.8532 2.8779 -0.2442
C -1.0742 1.9588 -0.1065
H -0.4770 1.3026 1.8130
H 0.1288 2.9073 1.3679
H 2.6238 -1.3108 2.2641
C -1.3399 -0.5027 -0.3844
C 1.7969 -1.3221 1.5692
C -0.0661 1.9042 1.0012
H 0.8542 1.4197 0.6801
SMILES: C=CC/C=C\[C@@H](O)C(C)=O

20
C7H9F3O
F 3.2860 1.2765 -0.5324
C 2.7248 0.3911 -1.3639
C -3.6366 0.3670 0.7378
H 0.7250 -1.1763 -1.9599
H 1.3870 0.6983 0.9974
F 3.6896 -0.1058 -2.1330
C 1.9989 -0.7056 -0.5915
C 1.0148 -0.1045 0.3721
F 1.8801 1.0596 -2.1593
H 2.7756 -1.2470 -0.0486
H -2.0877 1.5872 0.0379
H -1.6574 -0.6718 2.0819
H -0.6050 -1.3285 -0.1298
H -3.9393 -0.4624 1.3638
O 1.4413 -1.6193 -1.4957
C -2.3646 0.7564 0.6775
H -4.4061 0.8671 0.1678
C -0.2466 -0.5135 0.4890
C -1.2428 0.0989 1.4290
H -0.7371 0.8324 2.0600
SMILES: C=CC/C=C/[C@@H](O)C(F)(F)F

20
C7H10F2O
C -1.1787 -1.0770 -3.4307
H 0.1307 -1.3871 -0.1037
H -0.3510 0.6553 -2.6028
H 0.3362 0.2347 2.9967
C -0.9857 -0.2091 -2.4396
H -0.7221 -0.9353 -4.3994
F 2.7101 1.1956 2.8848
H -1.8001 -1.9527 -3.2956
O 1.4840 -1.0029 1.7882
C -1.5722 -0.3476 -1.0646
C 1.7597 1.3576 1.9198
F 1.1234 2.5256 2.1800
H -0.9092 1.2390 1.0629
C -0.5027 -0.5122 -0.0249
H 2.2619 1.4286 0.9565
H -2.1726 0.5330 -0.8261
C -0.2908 0.3546 0.9630
H 2.1344 -1.0867 2.4894
C 0.7811 0.2006 1.9949
H -2.2365 -1.2142 -1.0488
SMILES: C=CC/C=C/[C@@H](O)C(F)F

27
C10H16O
H 1.0473 1.1914 -0.8201
H 2.4162 -0.6351 -0.2429
H -1.6747 -1.8289 -1.8608
H 0.1917 0.9417 -3.9379
C 0.3066 -0.0024 -3.4094
H -0.7392 2.2592 4.8971
H 1.3468 -0.3193 -3.4445
C -0.2290 -0.0831 -1.9628
H 0.8264 1.6916 5.6985
C -0.7033 0.4600 2.8119
C 0.1073 1.5847 4.8996
H -1.5569 1.1287 2.9453
C -0.0484 0.7332 1.4895
H 0.3494 1.7346 1.3489
H -1.6035 -0.7915 -4.1338
C 0.2492 0.6562 3.9553
H 0.0511 -2.2436 -2.0015
C -0.6459 -1.1633 -3.7718
O 1.8566 -0.7065 -1.0188
C 0.0785 -0.1575 0.5049
C -0.7154 -1.5184 -2.2698
H 1.1104 -0.0030 3.9795
H -0.3025 -1.1674 0.6290
H -1.0823 0.5855 -1.8355
C 0.7263 0.1427 -0.8104
H -1.0842 -0.5635 2.8147
H -0.2787 -1.9260 -4.4541
SMILES: C=CC/C=C/[C@@H](O)C1CCC1